Bond dissociation enthalpies (computed, gas phase, 298.15 K, machine-learned potential, ±0.5 kcal/mol)

FC(F)(F)C(F)(F)c1nnsn1:

bond	radicals formed	bond dissociation enthalpy (kcal/mol)
C-F	[F] (fluorine atom) + F[C](F)C(F)(F)c1nnsn1	125.5
C-F	F[C](c1nnsn1)C(F)(F)F + [F] (fluorine atom)	108.4
C-C	F[C](F)C(F)(F)F + [c]1nnsn1	105.1
C-C	F[C](F)F + F[C](F)c1nnsn1	87.0

CN(C)COC(=O)CC(F)(F)F:

bond	radicals formed	bond dissociation enthalpy (kcal/mol)
C-F	CN(C)COC(=O)C[C](F)F + [F] (fluorine atom)	126.3
C-O	CN(C)C[O] + O=[C]CC(F)(F)F	100.1
C-H	CN(C)COC(=O)[CH]C(F)(F)F + [H] (hydrogen atom)	100.0
C-H	CN(C)[CH]OC(=O)CC(F)(F)F + [H] (hydrogen atom)	96.3
C-H	[CH2]N(C)COC(=O)CC(F)(F)F + [H] (hydrogen atom)	94.6
C-C	[CH2]C(=O)OCN(C)C + F[C](F)F	93.5
C-C	CN(C)CO[C]=O + [CH2]C(F)(F)F	90.5
C-O	[CH2]N(C)C + [O]C(=O)CC(F)(F)F	87.6
C-N	C[N]C + [CH2]OC(=O)CC(F)(F)F	84.3
C-N	[CH3] (methyl radical) + C[N]COC(=O)CC(F)(F)F	81.6

CC(=O)C(O)c1ccc(Cl)cc1:

bond	radicals formed	bond dissociation enthalpy (kcal/mol)
C-H	CC(=O)C(O)c1c[c]c(Cl)cc1 + [H] (hydrogen atom)	114.5
C-H	CC(=O)C(O)c1[c]cc(Cl)cc1 + [H] (hydrogen atom)	112.7
O-H	CC(=O)C([O])c1ccc(Cl)cc1 + [H] (hydrogen atom)	106.7
C-Cl	CC(=O)C(O)c1cc[c]cc1 + [Cl] (chlorine atom)	97.0
C-H	[CH2]C(=O)C(O)c1ccc(Cl)cc1 + [H] (hydrogen atom)	96.5
C-C	[CH3] (methyl radical) + O=[C]C(O)c1ccc(Cl)cc1	88.7
C-C	CC(=O)[CH]O + Clc1cc[c]cc1	85.1
C-O	CC(=O)[CH]c1ccc(Cl)cc1 + [OH] (hydroxyl radical)	80.6
C-H	CC(=O)[C](O)c1ccc(Cl)cc1 + [H] (hydrogen atom)	75.4
C-C	C[C]=O (acetyl radical) + O[CH]c1ccc(Cl)cc1	69.8

CC(C)(C)c1cccc(C(=O)CN)c1:

bond	radicals formed	bond dissociation enthalpy (kcal/mol)
C-H	CC(C)(C)c1c[c]cc(C(=O)CN)c1 + [H] (hydrogen atom)	112.6
C-H	CC(C)(C)c1cc[c]c(C(=O)CN)c1 + [H] (hydrogen atom)	111.9
C-H	CC(C)(C)c1[c]ccc(C(=O)CN)c1 + [H] (hydrogen atom)	111.5
C-H	CC(C)(C)c1[c]c(C(=O)CN)ccc1 + [H] (hydrogen atom)	110.3
C-H	[CH2]C(C)(C)c1cccc(C(=O)CN)c1 + [H] (hydrogen atom)	102.4
N-H	CC(C)(C)c1cccc(C(=O)C[NH])c1 + [H] (hydrogen atom)	100.1
C-C	C[C](C)C (tert-butyl radical) + NCC(=O)c1c[c]ccc1	98.8
C-C	CC(C)(C)c1c[c]ccc1 + NC[C]=O	97.7
C-N	[CH2]C(=O)c1cccc(C(C)(C)C)c1 + [NH2] (amino radical)	81.0
C-C	CC(C)(C)c1cccc([C]=O)c1 + [CH2]N	77.5
C-C	[CH3] (methyl radical) + C[C](C)c1cccc(C(=O)CN)c1	76.2
C-H	CC(C)(C)c1cccc(C(=O)[CH]N)c1 + [H] (hydrogen atom)	76.1

COc1cnsn1:

bond	radicals formed	bond dissociation enthalpy (kcal/mol)
C-H	COc1[c]nsn1 + [H] (hydrogen atom)	113.8
C-O	C[O] (methoxy radical) + [c]1cnsn1	106.3
C-H	[CH2]Oc1cnsn1 + [H] (hydrogen atom)	99.2
C-O	[CH3] (methyl radical) + [O]c1cnsn1	69.2

COC1CCC(C(C)C)C1:

bond	radicals formed	bond dissociation enthalpy (kcal/mol)
C-H	[CH2]C(C)C1CCC(OC)C1 + [H] (hydrogen atom)	101.7
C-H	COC1[CH]C(C(C)C)CC1 + [H] (hydrogen atom)	97.7
C-H	COC1[CH]CC(C(C)C)C1 + [H] (hydrogen atom)	97.6
C-H	COC1CCC([C](C)C)C1 + [H] (hydrogen atom)	97.0
C-H	COC1C[CH]C(C(C)C)C1 + [H] (hydrogen atom)	97.0
C-H	COC1CC[C](C(C)C)C1 + [H] (hydrogen atom)	95.5
C-H	[CH2]OC1CCC(C(C)C)C1 + [H] (hydrogen atom)	95.2
C-H	CO[C]1CCC(C(C)C)C1 + [H] (hydrogen atom)	93.9
C-C	C[CH]C1CCC(OC)C1 + [CH3] (methyl radical)	88.1
C-C	COC1C[CH]CC1 + C[CH]C (isopropyl radical)	84.7
C-O	C[O] (methoxy radical) + CC(C)C1C[CH]CC1	83.9
C-O	[CH3] (methyl radical) + CC(C)C1CCC([O])C1	82.4